## Calculated bond strengths (isolated molecules, 298.15 K, machine-learned potential, ±0.02 eV)

### CC1CC([N+](=O)[O-])CO1

bond: radicals formed | bond dissociation enthalpy (eV)
C-N: CC1C[CH]CO1 + O=[N+][O-] | 2.619
C-C: methyl radical ([CH3]) + O=[N+]([O-])C1C[CH]OC1 | 3.812
C-H: CC1CC([N+](=O)[O-])[CH]O1 + hydrogen atom ([H]) | 3.990
C-H: C[C]1CC([N+](=O)[O-])CO1 + hydrogen atom ([H]) | 4.078
C-H: CC1C[C]([N+](=O)[O-])CO1 + hydrogen atom ([H]) | 4.102
C-H: CC1[CH]C([N+](=O)[O-])CO1 + hydrogen atom ([H]) | 4.307
C-H: [CH2]C1CC([N+](=O)[O-])CO1 + hydrogen atom ([H]) | 4.466

### C=CC(CO)S(C)=O

C-S: C=C[CH]CO + C[S]=O | 1.900
C-S: C=CC(CO)[S]=O + methyl radical ([CH3]) | 2.436
C-C: C=C[CH]S(C)=O + [CH2]O | 3.261
C-H: C=C[C](CO)S(C)=O + hydrogen atom ([H]) | 3.801
C-H: C=CC([CH]O)S(C)=O + hydrogen atom ([H]) | 3.982
C-O: [CH2]C(C=C)S(C)=O + hydroxyl radical ([OH]) | 4.153
C-C: vinyl radical ([CH]=C) + CS(=O)[CH]CO | 4.339
C-H: [CH2]S(=O)C(C=C)CO + hydrogen atom ([H]) | 4.398
C-H: C=[C]C(CO)S(C)=O + hydrogen atom ([H]) | 4.679
O-H: C=CC(C[O])S(C)=O + hydrogen atom ([H]) | 4.696
C-H: [CH]=CC(CO)S(C)=O + hydrogen atom ([H]) | 4.855

### COCNC(=O)COC(C)=O

C-O: methoxy radical (C[O]) + [CH2]NC(=O)COC(C)=O | 3.574
C-O: [CH2]C(=O)NCOC + CC([O])=O | 3.652
C-O: methyl radical ([CH3]) + CC(=O)OCC(=O)NC[O] | 3.672
C-C: COCN[C]=O + [CH2]OC(C)=O | 3.735
C-H: COCNC(=O)[CH]OC(C)=O + hydrogen atom ([H]) | 4.015
C-H: CO[CH]NC(=O)COC(C)=O + hydrogen atom ([H]) | 4.102
C-C: COCNC(=O)CO[C]=O + methyl radical ([CH3]) | 4.130
C-H: [CH2]OCNC(=O)COC(C)=O + hydrogen atom ([H]) | 4.200
C-N: [CH2]OC + CC(=O)OCC([NH])=O | 4.224
C-O: COCNC(=O)C[O] + acetyl radical (C[C]=O) | 4.254
C-N: COC[NH] + CC(=O)OC[C]=O | 4.272
C-H: [CH2]C(=O)OCC(=O)NCOC + hydrogen atom ([H]) | 4.277
N-H: COC[N]C(=O)COC(C)=O + hydrogen atom ([H]) | 4.734

### CCC(C)CC[N+](=O)[O-]

C-N: [CH2]CC(C)CC + O=[N+][O-] | 2.720
C-C: ethyl radical ([CH2]C) + C[CH]CC[N+](=O)[O-] | 3.780
C-C: CC[CH]CC[N+](=O)[O-] + methyl radical ([CH3]) | 3.825
C-C: C[CH]CC + [CH2]C[N+](=O)[O-] | 3.865
C-C: methyl radical ([CH3]) + [CH2]C(C)CC[N+](=O)[O-] | 3.869
C-C: [CH2]C(C)CC + [CH2][N+](=O)[O-] | 3.948
C-H: CCC(C)C[CH][N+](=O)[O-] + hydrogen atom ([H]) | 4.181
C-H: CC[C](C)CC[N+](=O)[O-] + hydrogen atom ([H]) | 4.192
C-H: C[CH]C(C)CC[N+](=O)[O-] + hydrogen atom ([H]) | 4.252
C-H: CCC(C)[CH]C[N+](=O)[O-] + hydrogen atom ([H]) | 4.329
C-H: [CH2]CC(C)CC[N+](=O)[O-] + hydrogen atom ([H]) | 4.371
C-H: [CH2]C(CC)CC[N+](=O)[O-] + hydrogen atom ([H]) | 4.390

### CC(=O)c1ccc2cccc(C=O)c2c1

C-C: methyl radical ([CH3]) + O=[C]c1ccc2cccc(C=O)c2c1 | 3.733
C-H: CC(=O)c1ccc2cccc([C]=O)c2c1 + hydrogen atom ([H]) | 3.925
C-H: [CH2]C(=O)c1ccc2cccc(C=O)c2c1 + hydrogen atom ([H]) | 4.184
C-C: acetyl radical (C[C]=O) + O=Cc1cccc2cc[c]cc12 | 4.274
C-C: CC(=O)c1ccc2ccc[c]c2c1 + formyl radical ([CH]=O) | 4.280
C-H: CC(=O)c1[c]c2c(C=O)cccc2cc1 + hydrogen atom ([H]) | 4.838
C-H: CC(=O)c1c[c]c2cccc(C=O)c2c1 + hydrogen atom ([H]) | 4.900
C-H: CC(=O)c1ccc2[c]ccc(C=O)c2c1 + hydrogen atom ([H]) | 4.911
C-H: CC(=O)c1ccc2c[c]cc(C=O)c2c1 + hydrogen atom ([H]) | 4.915
C-H: CC(=O)c1ccc2cc[c]c(C=O)c2c1 + hydrogen atom ([H]) | 4.918
C-H: CC(=O)c1[c]cc2cccc(C=O)c2c1 + hydrogen atom ([H]) | 4.953

### CNc1cccnc1C(=O)OC

C-N: methyl radical ([CH3]) + COC(=O)c1ncccc1[NH] | 3.379
C-O: CNc1cccnc1C([O])=O + methyl radical ([CH3]) | 3.792
C-H: [CH2]Nc1cccnc1C(=O)OC + hydrogen atom ([H]) | 3.950
N-H: C[N]c1cccnc1C(=O)OC + hydrogen atom ([H]) | 4.197
C-H: [CH2]OC(=O)c1ncccc1NC + hydrogen atom ([H]) | 4.288
C-O: CNc1cccnc1[C]=O + methoxy radical (C[O]) | 4.329
C-C: CNc1[c]nccc1 + CO[C]=O | 4.452
C-N: C[NH] + COC(=O)c1[c]cccn1 | 4.615
C-H: CNc1cc[c]nc1C(=O)OC + hydrogen atom ([H]) | 4.685
C-H: CNc1c[c]cnc1C(=O)OC + hydrogen atom ([H]) | 4.875
C-H: CNc1[c]ccnc1C(=O)OC + hydrogen atom ([H]) | 4.876